**Conformers (calculated, gas phase, atoms numbered as in the SMILES, hydrogens last, ±0.004 eV)**

**O=C[C@H]1CO[C@H]2OCO[C@H]3SCNC[C@]23C1**

conformer	shape	energy above the lowest (eV)
1	O1-C2-C3-C4 5°; C2 on C3 equatorial; O7 on C6 axial; C14 on C15 axial; C10 on C15 equatorial; O5 on C6 equatorial; S11 on C10 equatorial; C14 on C15 equatorial; C16 on C15 axial; O9 on C10 equatorial; C16 on C15 axial; C6 on C15 equatorial	0.000
2	O1-C2-C3-C4 119°; C2 on C3 equatorial; O7 on C6 axial; C14 on C15 axial; C10 on C15 equatorial; O5 on C6 equatorial; S11 on C10 equatorial; C14 on C15 equatorial; C16 on C15 axial; O9 on C10 equatorial; C16 on C15 axial; C6 on C15 equatorial	0.012
3	O1-C2-C3-C4 37°	0.171
4	O1-C2-C3-C4 -169°	0.185

**O=C[C@H]1CO[C@H]2OCO[C@@H]3SCNC[C@@]23C1**

conformer	shape	energy above the lowest (eV)
1	O1-C2-C3-C4 -150°; hydrogen bond N13-H···O1 2.30 Å	0.000
2	O1-C2-C3-C4 15°	0.078
3	O1-C2-C3-C4 12°	0.126
4	O1-C2-C3-C4 0°	0.221
5	O1-C2-C3-C4 17°	0.240

**C=C[C@H](N[C@H]1CCC[C@H](COCC)N1)[C@H]1CCCN1**

conformer	shape	energy above the lowest (eV)
1	C1-C2-C3-N4 5°; C2-C3-N4-C5 144°; C3-N4-C5-C6 166°; C8-C9-C10-O11 -176°; C9-C10-O11-C12 -74°; N4 on C5 axial; C10 on C9 equatorial	0.000
2	C1-C2-C3-N4 17°; C2-C3-N4-C5 79°; C3-N4-C5-C6 83°; C8-C9-C10-O11 -176°; C9-C10-O11-C12 -63°; N4 on C5 axial; C10 on C9 equatorial	0.098
3	C1-C2-C3-N4 -132°; C2-C3-N4-C5 124°; C3-N4-C5-C6 -69°; C8-C9-C10-O11 -179°; C9-C10-O11-C12 179°; N4 on C5 equatorial; C10 on C9 axial	0.128
4	C1-C2-C3-N4 -107°; C2-C3-N4-C5 -79°; C3-N4-C5-C6 71°; C8-C9-C10-O11 -176°; C9-C10-O11-C12 -72°; N4 on C5 axial; C10 on C9 equatorial	0.202
5	C1-C2-C3-N4 -133°; C2-C3-N4-C5 53°; C3-N4-C5-C6 61°; C8-C9-C10-O11 -173°; C9-C10-O11-C12 -64°; N4 on C5 equatorial; C10 on C9 axial	0.205

**C=C[C@H](N[C@H]1CCC[C@H](COCC)N1)[C@@H]1CCCN1**

conformer	shape	energy above the lowest (eV)
1	C1-C2-C3-N4 -128°; C2-C3-N4-C5 64°; C3-N4-C5-C6 64°; C8-C9-C10-O11 -177°; C9-C10-O11-C12 178°; N4 on C5 equatorial; C10 on C9 axial; hydrogen bond N19-H···N4 2.30 Å	0.000
2	C1-C2-C3-N4 -131°; C2-C3-N4-C5 69°; C3-N4-C5-C6 147°; C8-C9-C10-O11 -55°; C9-C10-O11-C12 -173°; N4 on C5 equatorial; C10 on C9 axial; hydrogen bond N4-H···N19 2.26 Å	0.109
3	C1-C2-C3-N4 9°; C2-C3-N4-C5 79°; C3-N4-C5-C6 75°; C8-C9-C10-O11 -60°; C9-C10-O11-C12 -175°; N4 on C5 equatorial; C10 on C9 axial	0.128
4	C1-C2-C3-N4 -123°; C2-C3-N4-C5 164°; C3-N4-C5-C6 179°; C8-C9-C10-O11 173°; C9-C10-O11-C12 175°; N4 on C5 equatorial; C10 on C9 axial	0.205
5	C1-C2-C3-N4 -109°; C2-C3-N4-C5 -62°; C3-N4-C5-C6 161°; C8-C9-C10-O11 61°; C9-C10-O11-C12 87°; N4 on C5 equatorial; C10 on C9 axial	0.261

**C=C[C@H](N[C@H]1CCC[C@@H](COCC)N1)[C@H]1CCCN1**

conformer	shape	energy above the lowest (eV)
1	C1-C2-C3-N4 11°; C2-C3-N4-C5 83°; C3-N4-C5-C6 75°; C8-C9-C10-O11 -177°; C9-C10-O11-C12 -165°; N4 on C5 equatorial; C10 on C9 equatorial	0.000
2	C1-C2-C3-N4 -129°; C2-C3-N4-C5 50°; C3-N4-C5-C6 63°; C8-C9-C10-O11 -59°; C9-C10-O11-C12 -179°; N4 on C5 equatorial; C10 on C9 equatorial	0.006
3	C1-C2-C3-N4 -114°; C2-C3-N4-C5 65°; C3-N4-C5-C6 92°; C8-C9-C10-O11 -177°; C9-C10-O11-C12 -174°; N4 on C5 equatorial; C10 on C9 equatorial	0.014
4	C1-C2-C3-N4 -122°; C2-C3-N4-C5 177°; C3-N4-C5-C6 -172°; C8-C9-C10-O11 -54°; C9-C10-O11-C12 -76°; N4 on C5 equatorial; C10 on C9 equatorial; hydrogen bond N19-H···N14 2.19 Å	0.089
5	C1-C2-C3-N4 130°; C2-C3-N4-C5 179°; C3-N4-C5-C6 178°; C8-C9-C10-O11 -57°; C9-C10-O11-C12 -175°; N4 on C5 equatorial; C10 on C9 equatorial; hydrogen bond N19-H···N14 2.24 Å	0.091

**CN[C@H]1NCC[C@@H]1NC(=O)c1ccccn1**

conformer	shape	energy above the lowest (eV)
1	C1-N2-C3-N4 74°; C6-C7-N8-C9 171°; C7-N8-C9-O10 1°; N8-C9-C11-C12 -180°; hydrogen bond N2-H···O10 2.17 Å	0.000
2	C1-N2-C3-N4 67°; C6-C7-N8-C9 169°; C7-N8-C9-O10 3°; N8-C9-C11-C12 179°	0.013
3	C1-N2-C3-N4 164°; C6-C7-N8-C9 -62°; C7-N8-C9-O10 -3°; N8-C9-C11-C12 -180°	0.014
4	C1-N2-C3-N4 -62°; C6-C7-N8-C9 178°; C7-N8-C9-O10 2°; N8-C9-C11-C12 180°	0.063
5	C1-N2-C3-N4 165°; C6-C7-N8-C9 165°; C7-N8-C9-O10 -4°; N8-C9-C11-C12 179°	0.099